## Calculated conformers (isolated molecules, atoms numbered as in the SMILES, hydrogens last, machine-learned potential, ±0.4 kJ/mol)

### C=C(C)/C=C(/O)COC(F)(F)F

| conformer | shape | ΔE (kJ/mol) |
| --- | --- | --- |
| 1 | C1-C2-C4-C5 45°; C4-C5-O6-H19 -158°; C4-C5-C7-O8 140°; C5-C7-O8-C9 170°; C7-O8-C9-F10 57°; hydrogen bond O6-H···O8 2.10 Å | 0.0 |
| 2 | C1-C2-C4-C5 45°; C4-C5-O6-H19 -160°; C4-C5-C7-O8 143°; C5-C7-O8-C9 -95°; C7-O8-C9-F10 177°; hydrogen bond O6-H···O8 2.13 Å | 1.5 |
| 3 | C1-C2-C4-C5 -44°; C4-C5-O6-H19 -7°; C4-C5-C7-O8 101°; C5-C7-O8-C9 178°; C7-O8-C9-F10 180° | 2.3 |
| 4 | C1-C2-C4-C5 179°; C4-C5-O6-H19 -6°; C4-C5-C7-O8 97°; C5-C7-O8-C9 177°; C7-O8-C9-F10 -179° | 5.3 |
| 5 | C1-C2-C4-C5 53°; C4-C5-O6-H19 -1°; C4-C5-C7-O8 121°; C5-C7-O8-C9 174°; C7-O8-C9-F10 59° | 7.3 |

### NCC/C(=N/O)c1ccc(Cl)cc1

| conformer | shape | ΔE (kJ/mol) |
| --- | --- | --- |
| 1 | H14-N1-C2-C3 -57°; N1-C2-C3-C4 -61°; C2-C3-C4-N5 116°; C4-N5-O6-H20 -176°; C3-C4-C7-C8 129° | 0.0 |
| 2 | H14-N1-C2-C3 58°; N1-C2-C3-C4 -64°; C2-C3-C4-N5 109°; C4-N5-O6-H20 -175°; C3-C4-C7-C8 -49° | 0.1 |
| 3 | H14-N1-C2-C3 180°; N1-C2-C3-C4 54°; C2-C3-C4-N5 -123°; C4-N5-O6-H20 178°; C3-C4-C7-C8 59° | 0.6 |
| 4 | H14-N1-C2-C3 74°; N1-C2-C3-C4 -68°; C2-C3-C4-N5 -4°; C4-N5-O6-H20 176°; C3-C4-C7-C8 47° | 1.3 |
| 5 | H14-N1-C2-C3 -176°; N1-C2-C3-C4 176°; C2-C3-C4-N5 114°; C4-N5-O6-H20 -177°; C3-C4-C7-C8 130° | 1.9 |